# Conformers of O[C@@H]1C[C@@H](OC(F)(F)F)[C@@H]2CC[C@@H]21 (computed, gas phase, atoms numbered as in the SMILES, hydrogens last, ±0.1 kcal/mol)

conformer: shape | energy above the lowest (kcal/mol)
1: H14-O1-C2-C3 -170°; C3-C4-O5-C6 -102°; C4-O5-C6-F7 -64° | 0.00
2: H14-O1-C2-C3 67°; C3-C4-O5-C6 -101°; C4-O5-C6-F7 57° | 0.66
3: H14-O1-C2-C3 -64°; C3-C4-O5-C6 -156°; C4-O5-C6-F7 65° | 1.99
4: H14-O1-C2-C3 -64°; C3-C4-O5-C6 -92°; C4-O5-C6-F7 -63° | 2.36
5: H14-O1-C2-C3 -69°; C3-C4-O5-C6 -164°; C4-O5-C6-F7 -62° | 2.91